## Calculated conformers (isolated molecules, atoms numbered as in the SMILES, hydrogens last, machine-learned potential, ±0.4 kJ/mol)

### C=CCOC(=O)/C=C\CO

conformer: shape | relative energy (kJ/mol)
1: C1-C2-C3-O4 -125°; C2-C3-O4-C5 -176°; C3-O4-C5-O6 -1°; O4-C5-C7-C8 171°; C7-C8-C9-O10 65°; hydrogen bond O10-H···O6 1.95 Å | 0.0
2: C1-C2-C3-O4 125°; C2-C3-O4-C5 178°; C3-O4-C5-O6 0°; O4-C5-C7-C8 -167°; C7-C8-C9-O10 -69°; hydrogen bond O10-H···O6 1.98 Å | 0.0
3: C1-C2-C3-O4 0°; C2-C3-O4-C5 179°; C3-O4-C5-O6 0°; O4-C5-C7-C8 -171°; C7-C8-C9-O10 -63°; hydrogen bond O10-H···O6 1.94 Å | 0.4
4: C1-C2-C3-O4 -118°; C2-C3-O4-C5 86°; C3-O4-C5-O6 3°; O4-C5-C7-C8 -166°; C7-C8-C9-O10 -69°; hydrogen bond O10-H···O6 1.97 Å | 0.5
5: C1-C2-C3-O4 -1°; C2-C3-O4-C5 180°; C3-O4-C5-O6 0°; O4-C5-C7-C8 179°; C7-C8-C9-O10 -179° | 4.7

### C=CCOC(=O)/C=C\NC(C)=O

1: C1-C2-C3-O4 -118°; C2-C3-O4-C5 -80°; C3-O4-C5-O6 0°; O4-C5-C7-C8 -180°; C7-C8-N9-C10 180°; hydrogen bond N9-H···O6 1.96 Å | 0.0
2: C1-C2-C3-O4 124°; C2-C3-O4-C5 178°; C3-O4-C5-O6 0°; O4-C5-C7-C8 -179°; C7-C8-N9-C10 180°; hydrogen bond N9-H···O6 1.96 Å | 0.3
3: C1-C2-C3-O4 125°; C2-C3-O4-C5 178°; C3-O4-C5-O6 0°; O4-C5-C7-C8 -179°; C7-C8-N9-C10 179°; hydrogen bond N9-H···O6 1.96 Å | 0.5
4: C1-C2-C3-O4 0°; C2-C3-O4-C5 -180°; C3-O4-C5-O6 0°; O4-C5-C7-C8 180°; C7-C8-N9-C10 -180°; hydrogen bond N9-H···O6 1.96 Å | 0.7
5: C1-C2-C3-O4 -1°; C2-C3-O4-C5 -88°; C3-O4-C5-O6 -2°; O4-C5-C7-C8 -180°; C7-C8-N9-C10 180°; hydrogen bond N9-H···O6 1.96 Å | 0.9

### C=CCOC(=O)/C=C/S

1: C1-C2-C3-O4 124°; C2-C3-O4-C5 178°; C3-O4-C5-O6 0°; O4-C5-C7-C8 -179°; C7-C8-S9-H17 0° | 0.0
2: C1-C2-C3-O4 0°; C2-C3-O4-C5 180°; C3-O4-C5-O6 0°; O4-C5-C7-C8 179°; C7-C8-S9-H17 0° | 0.2
3: C1-C2-C3-O4 -124°; C2-C3-O4-C5 -178°; C3-O4-C5-O6 0°; O4-C5-C7-C8 179°; C7-C8-S9-H17 -179° | 1.0
4: C1-C2-C3-O4 -1°; C2-C3-O4-C5 178°; C3-O4-C5-O6 0°; O4-C5-C7-C8 179°; C7-C8-S9-H17 180° | 1.1
5: C1-C2-C3-O4 -124°; C2-C3-O4-C5 -179°; C3-O4-C5-O6 0°; O4-C5-C7-C8 1°; C7-C8-S9-H17 0° | 2.2

### C=CCOC(=O)/C=C/SC

1: C1-C2-C3-O4 0°; C2-C3-O4-C5 180°; C3-O4-C5-O6 0°; O4-C5-C7-C8 -180°; C7-C8-S9-C10 -180° | 0.0
2: C1-C2-C3-O4 -124°; C2-C3-O4-C5 -178°; C3-O4-C5-O6 0°; O4-C5-C7-C8 179°; C7-C8-S9-C10 180° | 0.0
3: C1-C2-C3-O4 117°; C2-C3-O4-C5 -86°; C3-O4-C5-O6 -4°; O4-C5-C7-C8 179°; C7-C8-S9-C10 176° | 0.8
4: C1-C2-C3-O4 124°; C2-C3-O4-C5 177°; C3-O4-C5-O6 0°; O4-C5-C7-C8 -1°; C7-C8-S9-C10 180° | 3.2

### C=CCOC(=O)/C=C\c1ccc(C)cc1

1: C1-C2-C3-O4 -3°; C2-C3-O4-C5 174°; C3-O4-C5-O6 3°; O4-C5-C7-C8 31°; C7-C8-C9-C10 47° | 0.0
2: C1-C2-C3-O4 4°; C2-C3-O4-C5 -173°; C3-O4-C5-O6 -4°; O4-C5-C7-C8 -34°; C7-C8-C9-C10 136° | 0.2
3: C1-C2-C3-O4 -125°; C2-C3-O4-C5 -178°; C3-O4-C5-O6 0°; O4-C5-C7-C8 179°; C7-C8-C9-C10 0° | 1.0
4: C1-C2-C3-O4 124°; C2-C3-O4-C5 177°; C3-O4-C5-O6 0°; O4-C5-C7-C8 -179°; C7-C8-C9-C10 -2° | 1.0
5: C1-C2-C3-O4 127°; C2-C3-O4-C5 170°; C3-O4-C5-O6 8°; O4-C5-C7-C8 41°; C7-C8-C9-C10 40° | 3.4

### C=CCOC(=O)/C=C/c1ccc(OC)cc1

1: C1-C2-C3-O4 -125°; C2-C3-O4-C5 -177°; C3-O4-C5-O6 0°; O4-C5-C7-C8 180°; C7-C8-C9-C10 -180° | 0.0
2: C1-C2-C3-O4 -125°; C2-C3-O4-C5 -177°; C3-O4-C5-O6 0°; O4-C5-C7-C8 -180°; C7-C8-C9-C10 -178° | 1.0
3: C1-C2-C3-O4 0°; C2-C3-O4-C5 178°; C3-O4-C5-O6 0°; O4-C5-C7-C8 -180°; C7-C8-C9-C10 -177° | 1.1
4: C1-C2-C3-O4 117°; C2-C3-O4-C5 81°; C3-O4-C5-O6 1°; O4-C5-C7-C8 4°; C7-C8-C9-C10 8° | 3.0